# Calculated enthalpies of isomers (isolated molecules, 298.15 K)

## C7H13F3O2 (±2 kJ/mol)

| isomer | ΔH relative to the lowest isomer listed (kJ/mol) |
| --- | --- |
| CC(C)C[C@H](O)[C@@H](O)C(F)(F)F | 42 |
| CC(C)(C)C[C@H](O)OC(F)(F)F | 16 |
| CCC(CC(F)(F)F)(OC)OC | 102 |
| CC(C)(C)[C@H](O)COC(F)(F)F | 37 |
| CCCC(OC)(OC)C(F)(F)F | 125 |
| CC(C)(C)C(O)(O)CC(F)(F)F | 0 |
| CC(C)[C@H](O)[C@@H](O)CC(F)(F)F | 29 |
| CO[C@](O)(CC(C)C)C(F)(F)F | 70 |

## C13H11ClN6S (±1.3 kJ/mol)

| isomer | ΔH relative to the lowest isomer listed (kJ/mol) |
| --- | --- |
| N[C@H]1C[C@](Cl)(Nc2nncc3ccccc23)c2nsnc21 | 0 |
| N[C@H]1C[C@@](Cl)(Nc2nncc3ccccc23)c2nsnc21 | 0 |

## C14H24N4O4 (±1.3 kJ/mol)

| isomer | ΔH relative to the lowest isomer listed (kJ/mol) |
| --- | --- |
| COC(=O)[C@]12CN[C@@H]1[C@H](NN)CN(C(=O)OC1CCCC1)C2 | 61 |
| COC(=O)[C@]12CN[C@H]1[C@H](NN)CN(C(=O)OC1CCCC1)C2 | 0 |
| COC(=O)[C@]12CN[C@@H]1[C@@H](NN)CN(C(=O)OC1CCCC1)C2 | 57 |
| COC(=O)[C@]12CN[C@H]1[C@@H](NN)CN(C(=O)OC1CCCC1)C2 | 7 |

## C10H17NO2 (±1 kJ/mol)

| isomer | ΔH relative to the lowest isomer listed (kJ/mol) |
| --- | --- |
| C=C[C@H](C[C@@H](C=C)[N+](=O)[O-])C(C)C | 2 |
| C=C[C@@H](C[C@@H](C=C)C(C)C)[N+](=O)[O-] | 0 |

## C19H30O3 (±1.3 kJ/mol)

| isomer | ΔH relative to the lowest isomer listed (kJ/mol) |
| --- | --- |
| O[C@H]1C[C@@H]2C[C@H]3CCCC[C@@H]3[C@@]21OC[C@@H]1C[C@@H]2COCC[C@@H]21 | 0 |
| O[C@H]1C[C@@H]2C[C@H]3CCCC[C@H]3[C@]21OC[C@@H]1C[C@H]2COCC[C@H]21 | 102 |
| O[C@H]1C[C@H]2C[C@@H]3CCCC[C@H]3[C@]21OC[C@@H]1C[C@H]2COCC[C@@H]21 | 46 |

## C6H12ClN (±1.5 kJ/mol)

| isomer | ΔH relative to the lowest isomer listed (kJ/mol) |
| --- | --- |
| C=C(C)C[C@H](Cl)CN | 0 |
| C=CCC[C@H](Cl)CN | 11 |
| NC[C@H](Cl)CC1CC1 | 37 |